Computed proton affinities (isolated molecules, 298.15 K, from a machine-learned potential, ±3 kJ/mol)

**CC(=O)Nc1ccc2ccc(OC(C)=O)cc2n1**

| ion formed | atom | proton affinity (kJ/mol) |
| --- | --- | --- |
| CC(=O)Nc1ccc2ccc(OC(C)=O)cc2[nH+]1 | N | 985 |
| CC(=O)Oc1ccc2ccc(NC(C)=[OH+])nc2c1 | O | 891 |
| CC(=O)Nc1ccc2ccc(OC(C)=[OH+])cc2n1 | O | 848 |
| CC(=O)Nc1ccc2ccc([OH+]C(C)=O)cc2n1 | O | 768 |

**CC(=O)Nc1ccc2ccc(S)cc2n1**

| ion formed | atom | proton affinity (kJ/mol) |
| --- | --- | --- |
| CC(=O)Nc1ccc2ccc(S)cc2[nH+]1 | N | 982 |
| CC(=O)Nc1ccc2ccc([SH2+])cc2n1 | S | 799 |

**CC(=O)Oc1ccc2ccc(Br)nc2c1**

| ion formed | atom | proton affinity (kJ/mol) |
| --- | --- | --- |
| CC(=O)Oc1ccc2ccc(Br)[nH+]c2c1 | N | 937 |
| CC(=[OH+])Oc1ccc2ccc(Br)nc2c1 | O | 831 |

**CC(=O)Oc1ccc2ccc(C(=O)O)cc2n1**

| ion formed | atom | proton affinity (kJ/mol) |
| --- | --- | --- |
| CC(=O)Oc1ccc2ccc(C(=O)O)cc2[nH+]1 | N | 949 |
| CC(=O)Oc1ccc2ccc(C(O)=[OH+])cc2n1 | O | 833 |

**CC(=O)Oc1ccc2ccc(C(=O)O)nc2c1**

| ion formed | atom | proton affinity (kJ/mol) |
| --- | --- | --- |
| CC(=O)Oc1ccc2ccc(C(=O)O)[nH+]c2c1 | N | 944 |
| CC(=O)Oc1ccc2ccc(C(O)=[OH+])nc2c1 | O | 863 |
| CC(=O)[OH+]c1ccc2ccc(C(=O)O)nc2c1 | O | 736 |

**CC(=O)Oc1ccc2ccc(C(C)=O)cc2n1**

| ion formed | atom | proton affinity (kJ/mol) |
| --- | --- | --- |
| CC(=O)Oc1ccc2ccc(C(C)=O)cc2[nH+]1 | N | 951 |
| CC(=O)Oc1ccc2ccc(C(C)=[OH+])cc2n1 | O | 864 |

**CC(=O)Oc1ccc2ccc(C(N)=O)nc2c1**

| ion formed | atom | proton affinity (kJ/mol) |
| --- | --- | --- |
| CC(=O)Oc1ccc2ccc(C(N)=O)[nH+]c2c1 | N | 949 |
| CC(=O)Oc1ccc2ccc(C(N)=[OH+])nc2c1 | O | 912 |
| CC(=[OH+])Oc1ccc2ccc(C(N)=O)nc2c1 | O | 826 |

**CC(=O)Oc1ccc2ccc(C)cc2n1**

| ion formed | atom | proton affinity (kJ/mol) |
| --- | --- | --- |
| CC(=O)Oc1ccc2ccc(C)cc2[nH+]1 | N | 972 |
| CC(=O)[OH+]c1ccc2ccc(C)cc2n1 | O | 783 |